Calculated enthalpies of isomers (gas phase, 298.15 K, ±0.3 kcal/mol)

**C14H20ClN2OP**

isomer: enthalpy above the lowest of these (kcal/mol)
CN(C)/C=C/c1nc([P@@](C)CCl)ccc1OC1CC1: 0.0
CN(C)/C=C\c1nc([P@@](C)CCl)ccc1OC1CC1: 6.6

**C14H16O**

Cc1ccc(/C=C/C(=O)CC2CC2)cc1: 0.0
Cc1ccc(/C=C\C(=O)CC2CC2)cc1: 3.6